Bond strengths, computed (gas phase, 298.15 K, from a machine-learned potential, ±1.8 kJ/mol):

**O=C=CC(=O)O**

bond: radicals formed; bond dissociation enthalpy (kJ/mol)
- C-C: [CH]=C=O + O=[C]O; 417
- C-O: O=[C]C=C=O + [OH] (hydroxyl radical); 450
- C-H: O=C=[C]C(=O)O + [H] (hydrogen atom); 456
- O-H: [O]C(=O)C=C=O + [H] (hydrogen atom); 464

**O=C=CC(F)F**

- C-C: [CH]=C=O + F[CH]F; 403
- C-H: O=C=C[C](F)F + [H] (hydrogen atom); 408
- C-H: O=C=[C]C(F)F + [H] (hydrogen atom); 449
- C-F: O=C=C[CH]F + [F] (fluorine atom); 475